## Diels-Alder reaction with 1,3-butadiene with C=CC=C by substituent, computed (isolated molecules, 298.15 K, ±0.5 kcal/mol)

| substituent | molecule | product | reaction enthalpy (kcal/mol) |
| --- | --- | --- | --- |
| hydroxymethyl | C=C(CO)C1CC1 | OCC1(C2CC2)CC=CCC1 | -38.7 |
| tert-butyl | C=C(C1CC1)C(C)(C)C | CC(C)(C)C1(C2CC2)CC=CCC1 | -33.0 |
| aminomethyl | C=C(CN)C1CC1 | NCC1(C2CC2)CC=CCC1 | -37.8 |
| propargyl | C#CCC(=C)C1CC1 | C#CCC1(C2CC2)CC=CCC1 | -38.9 |
| 2-thienyl | C=C(c1cccs1)C1CC1 | C1=CCC(c2cccs2)(C2CC2)CC1 | -35.8 |
| silyl | C=C([SiH3])C1CC1 | [SiH3]C1(C2CC2)CC=CCC1 | -35.8 |
| phenoxy | C=C(Oc1ccccc1)C1CC1 | C1=CCC(Oc2ccccc2)(C2CC2)CC1 | -35.8 |
| phenyl | C=C(c1ccccc1)C1CC1 | C1=CCC(c2ccccc2)(C2CC2)CC1 | -35.8 |
| amino | C=C(N)C1CC1 | NC1(C2CC2)CC=CCC1 | -35.8 |
| dihydroxyboryl | C=C(B(O)O)C1CC1 | OB(O)C1(C2CC2)CC=CCC1 | -34.5 |
| isopropyl | C=C(C(C)C)C1CC1 | CC(C)C1(C2CC2)CC=CCC1 | -35.4 |
| 4-nitrophenyl | C=C(c1ccc([N+](=O)[O-])cc1)C1CC1 | O=[N+]([O-])c1ccc(C2(C3CC3)CC=CCC2)cc1 | -35.4 |
| carboxy | C=C(C(=O)O)C1CC1 | O=C(O)C1(C2CC2)CC=CCC1 | -37.5 |
| cyanomethyl | C=C(CC#N)C1CC1 | N#CCC1(C2CC2)CC=CCC1 | -39.0 |
| methylsulfinyl | C=C(C1CC1)S(C)=O | CS(=O)C1(C2CC2)CC=CCC1 | -39.4 |
| 2-furyl | C=C(c1ccco1)C1CC1 | C1=CCC(c2ccco2)(C2CC2)CC1 | -35.7 |
| 4-pyridyl | C=C(c1ccncc1)C1CC1 | C1=CCC(c2ccncc2)(C2CC2)CC1 | -36.2 |
| methoxy | C=C(OC)C1CC1 | COC1(C2CC2)CC=CCC1 | -34.4 |
| methylsulfonyl | C=C(C1CC1)S(C)(=O)=O | CS(=O)(=O)C1(C2CC2)CC=CCC1 | -40.3 |
| carbamoyl | C=C(C(N)=O)C1CC1 | NC(=O)C1(C2CC2)CC=CCC1 | -36.8 |